Enthalpies of isomers of C6H6N6O3S, computed (gas phase, 298.15 K, ±0.03 eV)

isomer: enthalpy above the lowest of these (eV)
- O=S(=O)(Nc1nnc[nH]1)c1cnc(O)cn1: 0.000
- NS(=O)(=O)c1cc[nH]c1/N=N/c1nnco1: 1.687
- COC(=O)n1nnc(COc2csnn2)n1: 1.917